Bond lengths and angles of CC(C)[C@@H]1CCNC(=O)C1, computed (gas phase, atoms numbered as in the SMILES, hydrogens last)

bond    length (Å)
C1-C2   1.526
C2-C3   1.526
C2-C4   1.534
C4-C5   1.525
C5-C6   1.516
C6-N7   1.452
N7-C8   1.360
C8=O9   1.219
C8-C10  1.514
C10-C4  1.528

angle      value (degrees)
C1-C2-C3   109.2
C1-C2-C4   112.0
C3-C2-C4   111.7
C2-C4-C5   112.9
C2-C4-C10  111.6
C5-C4-C10  108.0
C4-C5-C6   110.6
C5-C6-N7   111.0
C6-N7-C8   125.9
N7-C8-O9   121.5
N7-C8-C10  117.1
O9-C8-C10  121.3
C8-C10-C4  115.8